Calculated positions (Å), molecules relaxed and distorted. Atoms in the order of the SMILES, hydrogens last

## C=C(C)[C@H](Br)CCC(F)(F)F

Relaxed:
Positions:
C1 2.206 -0.675 1.224
C2 1.604 -0.199 0.132
C3 1.851 1.185 -0.390
C4 0.615 -1.057 -0.596
Br5 1.353 -1.553 -2.353
C6 -0.743 -0.409 -0.820
C7 -1.395 -0.068 0.515
C8 -2.750 0.556 0.340
F9 -3.595 -0.254 -0.312
F10 -3.311 0.844 1.519
F11 -2.685 1.698 -0.358
H12 2.013 -1.678 1.581
H13 2.912 -0.075 1.782
H14 2.131 1.154 -1.443
H15 0.957 1.805 -0.310
H16 2.648 1.666 0.169
H17 0.504 -2.010 -0.085
H18 -0.626 0.491 -1.424
H19 -1.375 -1.096 -1.380
H20 -1.527 -0.961 1.126
H21 -0.789 0.635 1.084

0.278 eV higher:
Positions:
C1 2.206 -0.675 1.224
C2 1.604 -0.199 0.132
C3 1.851 1.185 -0.390
C4 0.615 -1.057 -0.596
Br5 1.353 -1.553 -2.353
C6 -0.743 -0.409 -0.820
C7 -1.395 -0.068 0.515
C8 -2.750 0.556 0.340
F9 -3.527 -0.190 -0.261
F10 -3.311 0.844 1.519
F11 -2.685 1.698 -0.358
H12 2.013 -1.678 1.581
H13 2.912 -0.075 1.782
H14 2.131 1.154 -1.443
H15 0.957 1.805 -0.310
H16 2.648 1.666 0.169
H17 0.504 -2.010 -0.085
H18 -0.626 0.491 -1.424
H19 -1.375 -1.096 -1.380
H20 -1.527 -0.961 1.126
H21 -0.789 0.635 1.084

## C=C(O)/C=C/C

Relaxed:
Positions:
C1 2.052 -0.898 -1.144
C2 0.751 -0.709 -0.886
O3 -0.251 -1.305 -1.595
C4 0.273 0.156 0.184
C5 -1.019 0.363 0.463
C6 -1.502 1.249 1.563
H7 2.793 -0.395 -0.545
H8 2.388 -1.545 -1.941
H9 0.144 -1.857 -2.274
H10 1.043 0.644 0.768
H11 -1.764 -0.141 -0.139
H12 -0.669 1.700 2.102
H13 -2.109 0.689 2.274
H14 -2.131 2.049 1.171

0.149 eV higher:
Positions:
C1 2.052 -0.898 -1.144
C2 0.751 -0.709 -0.886
O3 -0.251 -1.305 -1.595
C4 0.273 0.156 0.184
C5 -1.019 0.363 0.463
C6 -1.502 1.249 1.563
H7 2.793 -0.395 -0.545
H8 2.388 -1.545 -1.941
H9 0.144 -1.857 -2.274
H10 1.043 0.644 0.768
H11 -1.764 -0.141 -0.139
H12 -0.669 1.700 2.102
H13 -2.061 0.733 2.217
H14 -2.131 2.049 1.171

## CN(C)[C@H](O)/C=C/CC#N

0.408 eV higher:
Positions:
C1 -0.156 -2.092 -1.464
N2 0.072 -1.819 -0.055
C3 -1.208 -1.611 0.657
C4 1.030 -0.738 0.169
O5 1.551 -0.838 1.511
C6 0.540 0.664 -0.132
C7 0.451 1.635 0.791
C8 -0.062 2.995 0.526
C9 -0.563 3.216 -0.813
N10 -0.979 3.276 -1.850
H11 0.759 -2.236 -1.959
H12 -0.694 -1.278 -1.996
H13 -0.786 -2.989 -1.551
H14 -1.724 -2.553 0.618
H15 -0.981 -1.357 1.710
H16 -1.824 -0.755 0.202
H17 1.840 -0.962 -0.597
H18 1.679 -1.758 1.656
H19 0.143 0.822 -1.125
H20 0.929 1.410 1.775
H21 -0.815 3.220 1.276
H22 0.784 3.724 0.730

Relaxed:
Positions:
C1 -0.182 -2.081 -1.471
N2 0.064 -1.813 -0.065
C3 -1.183 -1.587 0.651
C4 1.044 -0.755 0.140
O5 1.534 -0.819 1.457
C6 0.524 0.632 -0.114
C7 0.504 1.603 0.794
C8 -0.029 2.991 0.554
C9 -0.559 3.180 -0.795
N10 -0.970 3.299 -1.868
H11 0.762 -2.258 -1.983
H12 -0.709 -1.263 -1.980
H13 -0.793 -2.977 -1.559
H14 -1.764 -2.507 0.642
H15 -0.966 -1.320 1.683
H16 -1.789 -0.789 0.204
H17 1.847 -0.956 -0.577
H18 1.694 -1.751 1.626
H19 0.143 0.812 -1.113
H20 0.894 1.417 1.784
H21 -0.822 3.216 1.268
H22 0.756 3.730 0.722

## C=C[C@H](O)N/C=C/CC(=O)O

Relaxed:
Positions:
C1 3.934 1.415 1.061
C2 2.680 1.845 0.955
C3 1.473 0.964 1.058
O4 1.899 -0.364 1.302
N5 0.672 1.098 -0.135
C6 -0.603 0.533 -0.080
C7 -1.189 -0.184 -1.042
C8 -2.606 -0.640 -0.948
C9 -2.753 -2.132 -1.106
O10 -1.867 -2.916 -1.314
O11 -4.046 -2.507 -0.989
H12 4.761 2.104 0.970
H13 4.151 0.374 1.241
H14 2.459 2.889 0.775
H15 0.844 1.308 1.888
H16 1.128 -0.934 1.238
H17 1.192 0.830 -0.959
H18 -1.142 0.766 0.834
H19 -0.639 -0.438 -1.940
H20 -3.049 -0.360 0.008
H21 -3.237 -0.182 -1.715
H22 -4.061 -3.466 -1.103

0.543 eV higher:
Positions:
C1 3.953 1.418 1.038
C2 2.664 1.815 0.938
C3 1.469 0.950 1.041
O4 1.922 -0.326 1.318
N5 0.657 1.060 -0.140
C6 -0.581 0.536 -0.069
C7 -1.212 -0.199 -1.055
C8 -2.589 -0.663 -0.944
C9 -2.766 -2.119 -1.112
O10 -1.810 -2.913 -1.351
O11 -4.058 -2.478 -0.981
H12 4.763 2.138 0.959
H13 4.132 0.351 1.258
H14 2.486 2.886 0.774
H15 0.827 1.306 1.839
H16 1.135 -0.917 1.226
H17 1.208 0.819 -0.927
H18 -1.184 0.754 0.814
H19 -0.659 -0.473 -1.891
H20 -3.056 -0.371 0.030
H21 -3.261 -0.157 -1.691
H22 -4.044 -3.465 -1.115

## COC(=O)/C=C/[C@H](O)OC(C)=O

Relaxed:
Positions:
C1 -1.981 -0.280 -3.943
O2 -1.489 -0.219 -2.601
C3 -1.869 0.877 -1.924
O4 -2.563 1.742 -2.399
C5 -1.352 0.917 -0.540
C6 -0.592 -0.042 -0.017
C7 -0.091 -0.008 1.387
O8 -0.317 1.223 1.965
O9 1.323 -0.305 1.301
C10 1.921 -0.467 2.494
C11 3.374 -0.791 2.344
O12 1.336 -0.346 3.545
H13 -1.629 0.575 -4.514
H14 -1.592 -1.203 -4.354
H15 -3.068 -0.284 -3.947
H16 -1.633 1.789 0.030
H17 -0.314 -0.911 -0.597
H18 -0.535 -0.812 1.981
H19 -0.111 1.123 2.900
H20 3.792 -1.038 3.313
H21 3.887 0.075 1.930
H22 3.503 -1.616 1.648

8.250 eV higher:
Positions:
C1 -2.049 -0.295 -3.786
O2 -1.270 -0.178 -2.440
C3 -1.804 0.779 -2.066
O4 -2.685 1.657 -2.472
C5 -1.488 0.968 -0.410
C6 -0.655 -0.009 -0.047
C7 -0.254 -0.007 1.281
O8 -0.413 1.305 1.967
O9 1.270 -0.193 1.158
C10 1.833 -0.289 2.477
C11 3.318 -0.776 2.446
O12 1.489 -0.377 3.472
H13 -1.605 0.409 -4.664
H14 -1.659 -1.332 -4.408
H15 -3.124 -0.319 -3.968
H16 -1.755 1.755 -0.045
H17 -0.337 -0.940 -0.568
H18 -0.529 -0.825 1.881
H19 -0.215 1.169 2.921
H20 3.657 -1.058 3.478
H21 3.745 0.083 1.861
H22 3.492 -1.603 1.605

## N#Cc1ccc(COC(=S)CC=O)cc1

Relaxed:
Positions:
N1 5.225 1.717 1.081
C2 4.099 1.594 0.836
C3 2.706 1.447 0.531
C4 2.123 2.246 -0.453
C5 0.778 2.091 -0.750
C6 0.006 1.151 -0.069
C7 -1.463 1.059 -0.378
O8 -2.013 -0.240 -0.121
C9 -1.751 -1.217 -0.990
S10 -0.853 -1.092 -2.338
C11 -2.421 -2.482 -0.538
C12 -1.780 -3.108 0.680
O13 -0.847 -2.648 1.285
C14 0.592 0.356 0.912
C15 1.939 0.498 1.211
H16 2.725 2.970 -0.982
H17 0.330 2.693 -1.529
H18 -1.649 1.326 -1.417
H19 -2.034 1.713 0.278
H20 -2.411 -3.216 -1.342
H21 -3.465 -2.278 -0.283
H22 -2.242 -4.061 0.991
H23 0.005 -0.395 1.420
H24 2.400 -0.123 1.964

7.901 eV higher:
Positions:
N1 5.183 1.666 1.056
C2 3.995 1.623 0.896
C3 2.831 1.281 0.709
C4 2.130 2.266 -0.395
C5 0.733 2.124 -0.690
C6 0.177 1.227 0.011
C7 -1.461 1.022 -0.450
O8 -2.122 -0.081 -0.164
C9 -1.921 -1.104 -0.973
S10 -0.718 -1.146 -2.448
C11 -2.526 -2.441 -0.447
C12 -1.826 -3.051 0.781
O13 -0.829 -2.579 1.280
C14 0.660 0.172 1.121
C15 1.923 0.501 1.257
H16 2.814 2.991 -0.924
H17 0.315 2.762 -1.504
H18 -1.633 1.247 -1.295
H19 -1.870 1.734 0.175
H20 -2.271 -3.089 -1.370
H21 -3.572 -2.414 -0.313
H22 -2.303 -4.073 0.957
H23 -0.016 -0.529 1.475
H24 2.340 -0.111 2.052